## Electron affinities of radicals, computed (isolated molecules, 298.15 K, machine-learned potential, ±2 kJ/mol)

radical,anion,electron affinity (kJ/mol)
[NH]C(=O)c1cccc(NCS)c1,[NH-]C(=O)c1cccc(NCS)c1,301
NC(=O)c1cccc([N]CS)c1,NC(=O)c1cccc([N-]CS)c1,227
NC(=O)c1cccc(NC[S])c1,NC(=O)c1cccc(NC[S-])c1,255
[NH]CCNc1cccc(-c2ccccc2)c1,[NH-]CCNc1cccc(-c2ccccc2)c1,141
NCC[N]c1cccc(-c2ccccc2)c1,NCC[N-]c1cccc(-c2ccccc2)c1,190
[NH]CCNc1cccc(C(=O)O)c1,[NH-]CCNc1cccc(C(=O)O)c1,150
NCC[N]c1cccc(C(=O)O)c1,NCC[N-]c1cccc(C(=O)O)c1,205
NCCNc1cccc(C([O])=O)c1,NCCNc1cccc(C(=O)[O-])c1,336
[NH]CCNc1cccc(C2CC2)c1,[NH-]CCNc1cccc(C2CC2)c1,133
NCC[N]c1cccc(C2CC2)c1,NCC[N-]c1cccc(C2CC2)c1,179
[NH]CCNc1cccc(CN)c1,[NH-]CCNc1cccc(CN)c1,137
NCC[N]c1cccc(CN)c1,NCC[N-]c1cccc(CN)c1,186
[NH]Cc1cccc(NCCN)c1,[NH-]Cc1cccc(NCCN)c1,88
[NH]CCNc1cccc(CO)c1,[NH-]CCNc1cccc(CO)c1,144
NCC[N]c1cccc(CO)c1,NCC[N-]c1cccc(CO)c1,188
NCCNc1cccc(C[O])c1,NCCNc1cccc(C[O-])c1,198
[NH]CCNc1cccc(F)c1,[NH-]CCNc1cccc(F)c1,147
NCC[N]c1cccc(F)c1,NCC[N-]c1cccc(F)c1,200
[NH]CCNc1cccc(O)c1,[NH-]CCNc1cccc(O)c1,139
NCC[N]c1cccc(O)c1,NCC[N-]c1cccc(O)c1,185
NCCNc1cccc([O])c1,NCCNc1cccc([O-])c1,205
[NH]CCNc1ccccc1,[NH-]CCNc1ccccc1,133
NCC[N]c1ccccc1,NCC[N-]c1ccccc1,174
[NH]CNc1cccc(Br)c1,[NH-]CNc1cccc(Br)c1,154
NC[N]c1cccc(Br)c1,NC[N-]c1cccc(Br)c1,206
[NH]CNc1cccc(C(=O)O)c1,[NH-]CNc1cccc(C(=O)O)c1,153
NC[N]c1cccc(C(=O)O)c1,NC[N-]c1cccc(C(=O)O)c1,202
NCNc1cccc(C([O])=O)c1,NCNc1cccc(C(=O)[O-])c1,348
[NH]CNc1cccc(C(N)=O)c1,[NH-]CNc1cccc(C(N)=O)c1,153
NC[N]c1cccc(C(N)=O)c1,NC[N-]c1cccc(C(N)=O)c1,197
[NH]C(=O)c1cccc(NCN)c1,[NH-]C(=O)c1cccc(NCN)c1,291